Calculated reaction enthalpies from bond strengths (isolated molecules, 298.15 K, bond dissociation enthalpies in kcal/mol, from a machine-learned potential, ±0.5 kcal/mol)

NCc1ccnc(S)n1 + C → CSc1nccc(CN)n1 + [H][H]: ΔH 13.1 kcal/mol
  broken: S-H in NCc1ccnc(S)n1 89.5, C-H in C 104.7
  formed: S-C in CSc1nccc(CN)n1 77.0, H-H in [H][H] 104.1

C#CCC(=O)C=O + Cl → O=CC(=O)CCl + C#C: ΔH 12.3 kcal/mol
  broken: C-C in C#CCC(=O)C=O 115.4, Cl-H in Cl 103.0
  formed: C-Cl in O=CC(=O)CCl 72.9, C-H in C#C 133.2

CN=C(C)C1CO1 + O → CO + CN=CC1CO1: ΔH 17.6 kcal/mol
  broken: C-C in CN=C(C)C1CO1 89.4, O-H in O 118.6
  formed: C-O in CO 91.8, C-H in CN=CC1CO1 98.6

BrC1CCCC1 + OO → O + OC1CCC(Br)C1: ΔH -64.9 kcal/mol
  broken: H-C in BrC1CCCC1 96.9, O-O in OO 50.1
  formed: H-O in O 118.6, C-O in OC1CCC(Br)C1 93.3

C#CCC(=O)NCO + C → C#CCC(=O)NCC + O: ΔH -5.1 kcal/mol
  broken: C-O in C#CCC(=O)NCO 92.5, C-H in C 104.7
  formed: C-C in C#CCC(=O)NCC 83.7, O-H in O 118.6